Computed reaction enthalpies from bond strengths (gas phase, 298.15 K, bond dissociation enthalpies in kcal/mol, from a machine-learned potential, ±0.6 kcal/mol)

NCCc1cccc(C(=O)O)c1 + N -> NCCc1cccc(C(N)=O)c1 + O: ΔH 0.0 kcal/mol
  broken: C-O in NCCc1cccc(C(=O)O)c1 109.5, N-H in N 107.2
  formed: C-N in NCCc1cccc(C(N)=O)c1 98.1, O-H in O 118.6

CC(=O)c1cc(O)cc([N+](=O)[O-])c1 + C -> CCC(=O)c1cc(O)cc([N+](=O)[O-])c1 + [H][H]: ΔH 12.4 kcal/mol
  broken: C-H in CC(=O)c1cc(O)cc([N+](=O)[O-])c1 96.6, C-H in C 104.7
  formed: C-C in CCC(=O)c1cc(O)cc([N+](=O)[O-])c1 84.8, H-H in [H][H] 104.1

c1cc(CCCC23CCCCCC2COC3)ncn1 + ClCl -> Clc1cc(CCCC23CCCCCC2COC3)ncn1 + Cl: ΔH -28.3 kcal/mol
  broken: C-H in c1cc(CCCC23CCCCCC2COC3)ncn1 106.6, Cl-Cl in ClCl 57.8
  formed: C-Cl in Clc1cc(CCCC23CCCCCC2COC3)ncn1 89.7, H-Cl in Cl 103.0